**Calculated conformers (gas phase, atoms numbered as in the SMILES, hydrogens last, ±0.004 eV)**

CC(C)(C)[C@H]1CCC[C@H]([C@@H](N)CO)[C@@]1(Br)NO:

conformer	shape	relative energy (eV)
1	C1-C2-C5-C6 150°; C8-C9-C10-N11 54°; C9-C10-N11-H36 179°; C9-C10-C12-O13 -47°; C10-C12-O13-H40 -52°; C2 on C5 axial; C10 on C9 equatorial; Br15 on C14 axial; N16 on C14 equatorial	0.000
2	C1-C2-C5-C6 150°; C8-C9-C10-N11 -58°; C9-C10-N11-H36 176°; C9-C10-C12-O13 167°; C10-C12-O13-H40 166°; C2 on C5 axial; C10 on C9 equatorial; Br15 on C14 axial; N16 on C14 equatorial	0.008
3	C1-C2-C5-C6 -88°; C8-C9-C10-N11 -80°; C9-C10-N11-H36 57°; C9-C10-C12-O13 -83°; C10-C12-O13-H40 -173°; C2 on C5 axial; C10 on C9 equatorial; Br15 on C14 axial; N16 on C14 equatorial; hydrogen bond O17-H···N11 1.90 Å	0.013
4	C1-C2-C5-C6 -166°; C8-C9-C10-N11 136°; C9-C10-N11-H36 52°; C9-C10-C12-O13 173°; C10-C12-O13-H40 42°; C2 on C5 equatorial; C10 on C9 axial; Br15 on C14 equatorial; N16 on C14 axial; hydrogen bond O13-H···N11 2.13 Å	0.020
5	C1-C2-C5-C6 -178°; C8-C9-C10-N11 -22°; C9-C10-N11-H36 -167°; C9-C10-C12-O13 -63°; C10-C12-O13-H40 -45°; hydrogen bond O13-H···N11 2.26 Å	0.024

CC(C)(C)[C@H]1CCC[C@@H]([C@H](N)CO)[C@]1(Br)NO:

conformer	shape	relative energy (eV)
1	C1-C2-C5-C6 79°; C8-C9-C10-N11 31°; C9-C10-N11-H36 71°; C9-C10-C12-O13 180°; C10-C12-O13-H40 -35°; C2 on C5 equatorial; C10 on C9 equatorial; Br15 on C14 axial; N16 on C14 equatorial; hydrogen bond O13-H···N11 2.13 Å	0.000
2	C1-C2-C5-C6 -82°; C8-C9-C10-N11 -72°; C9-C10-N11-H36 163°; C9-C10-C12-O13 61°; C10-C12-O13-H40 43°; C2 on C5 equatorial; C10 on C9 equatorial; Br15 on C14 axial; N16 on C14 equatorial; hydrogen bond O13-H···N11 2.18 Å; hydrogen bond O17-H···O13 1.83 Å	0.029
3	C1-C2-C5-C6 -50°; C8-C9-C10-N11 -153°; C9-C10-N11-H36 100°; C9-C10-C12-O13 88°; C10-C12-O13-H40 -45°; hydrogen bond O17-H···N11 1.81 Å	0.070
4	C1-C2-C5-C6 -41°; C8-C9-C10-N11 20°; C9-C10-N11-H36 54°; C9-C10-C12-O13 63°; C10-C12-O13-H40 46°; C2 on C5 equatorial; C10 on C9 equatorial; Br15 on C14 axial; N16 on C14 equatorial; hydrogen bond O13-H···N11 2.29 Å	0.130
5	C1-C2-C5-C6 77°; C8-C9-C10-N11 32°; C9-C10-N11-H36 -168°; C9-C10-C12-O13 180°; C10-C12-O13-H40 73°; C2 on C5 equatorial; C10 on C9 equatorial; Br15 on C14 axial; N16 on C14 equatorial	0.160